Dog cut from copper, Cu50, calculated

Root-mean-square spreads of the atoms along three axes (Å): as cut 5.6 × 2.8 × 1.4, relaxed 3.2 × 2.4 × 1.5

Energy released: 22.6 eV, error not measured